**Computed reaction energies (gas phase, 298.15 K, from a machine-learned potential, ±0.6 kcal/mol)**

reaction	type	reaction enthalpy (kcal/mol)
CN1CC(CN)CC1=O + chlorine, ClCl -> CN1CC(CN)C(Cl)C1=O + hydrogen chloride, Cl	chlorination of a saturated carbon	-27.4
CN1CC(CN)CC1=O + methane, C -> CC1CC(=O)N(C)C1 + methylamine, CN	exchange of groups with methane	5.2
CN1CC(Cl)CC1=O + chlorine, ClCl -> CN1CC(Cl)(Cl)CC1=O + hydrogen chloride, Cl	chlorination of a saturated carbon	-26.7
CN1CC(Cl)CC1=O -> CN1CC=CC1=O + hydrogen chloride, Cl	loss of hydrogen chloride	11.7
CN1CC(N)CC1=O + chlorine, ClCl -> CN1C(=O)CC(N)C1Cl + hydrogen chloride, Cl	chlorination of a saturated carbon	-34.5
CN1CC(N)CC1=O + chlorine, ClCl -> CN1CC(N)(Cl)CC1=O + hydrogen chloride, Cl	chlorination of a saturated carbon	-34.7
CN1CC(O)CC1=O + chlorine, ClCl -> CN1CC(O)(Cl)CC1=O + hydrogen chloride, Cl	chlorination of a saturated carbon	-32.9
CN1CC(O)CC1=O -> CN1CC=CC1=O + water, O	loss of water	7.7